Isomers of C11H13FOSi (computed, isolated molecules, 298.15 K, ±0.01 eV):

isomer	ΔH relative to the lowest isomer listed (eV)
C=C(CO/C=C/[SiH3])c1ccc(F)cc1	0.000
C=C(CO/C=C\[SiH3])c1ccc(F)cc1	0.054